**Enthalpies of homolysis, computed (isolated molecules, 298.15 K, some bonds left out, from a machine-learned potential, ±0.5 kcal/mol)**

O=[N+]([O-])c1ccc(CO[SiH3])cc1

bond: radicals formed | enthalpy of homolysis (kcal/mol)
C-N: O=[N+][O-] + [SiH3]OCc1cc[c]cc1 | 74.0
C-H: O=[N+]([O-])c1ccc([CH]O[SiH3])cc1 + [H] | 81.8
C-O: [CH2]c1ccc([N+](=O)[O-])cc1 + [O][SiH3] | 82.6
Si-H: O=[N+]([O-])c1ccc(CO[SiH2])cc1 + [H] | 93.2
C-C: O=[N+]([O-])c1cc[c]cc1 + [CH2]O[SiH3] | 100.5
O-Si: [O]Cc1ccc([N+](=O)[O-])cc1 + [SiH3] | 112.2
C-H: O=[N+]([O-])c1c[c]c(CO[SiH3])cc1 + [H] | 113.8
C-H: O=[N+]([O-])c1[c]cc(CO[SiH3])cc1 + [H] | 115.4

O=[N+]([O-])c1ccc([SiH2]OC[SiH3])cc1

C-N: O=[N+][O-] + [SiH3]CO[SiH2]c1cc[c]cc1 | 72.8
C-Si: [CH2]O[SiH2]c1ccc([N+](=O)[O-])cc1 + [SiH3] | 79.6
C-O: [O][SiH2]c1ccc([N+](=O)[O-])cc1 + [CH2][SiH3] | 89.8
C-H: O=[N+]([O-])c1ccc([SiH2]O[CH][SiH3])cc1 + [H] | 91.5
Si-H: O=[N+]([O-])c1ccc([SiH]OC[SiH3])cc1 + [H] | 92.6
Si-H: O=[N+]([O-])c1ccc([SiH2]OC[SiH2])cc1 + [H] | 92.7
C-Si: O=[N+]([O-])c1cc[c]cc1 + [SiH2]OC[SiH3] | 102.1
O-Si: O=[N+]([O-])c1ccc([SiH2])cc1 + [O]C[SiH3] | 105.8
C-H: O=[N+]([O-])c1c[c]c([SiH2]OC[SiH3])cc1 + [H] | 112.2
C-H: O=[N+]([O-])c1[c]cc([SiH2]OC[SiH3])cc1 + [H] | 115.2

OB(O)CO[SiH2][SiH3]

Si-Si: OB(O)CO[SiH2] + [SiH3] | 76.9
Si-H: OB(O)CO[SiH2][SiH2] + [H] | 88.1
C-H: OB(O)[CH]O[SiH2][SiH3] + [H] | 89.3
Si-H: OB(O)CO[SiH][SiH3] + [H] | 89.6
C-B: O[B]O + [CH2]O[SiH2][SiH3] | 101.1
O-Si: [O]CB(O)O + [SiH2][SiH3] | 106.0
O-H: [O]B(O)CO[SiH2][SiH3] + [H] | 116.7
B-O: [OH] + O[B]CO[SiH2][SiH3] | 152.0

OCCO[SiH2]C1CC1

C-C: [CH2]O + [CH2]O[SiH2]C1CC1 | 86.0
Si-H: OCCO[SiH]C1CC1 + [H] | 94.3
C-H: O[CH]CO[SiH2]C1CC1 + [H] | 95.6
C-O: [OH] + [CH2]CO[SiH2]C1CC1 | 96.5
C-H: OC[CH]O[SiH2]C1CC1 + [H] | 96.8
C-O: [CH2]CO + [O][SiH2]C1CC1 | 98.1
C-Si: OCCO[SiH2] + [CH]1CC1 | 99.6
C-H: OCCO[SiH2][C]1CC1 + [H] | 102.9
O-H: [O]CCO[SiH2]C1CC1 + [H] | 107.0
C-H: OCCO[SiH2]C1[CH]C1 + [H] | 107.7
O-Si: [O]CCO + [SiH2]C1CC1 | 116.3

OCCO[SiH2]C1CO1

C-C: [CH2]O + [CH2]O[SiH2]C1CO1 | 87.3
Si-H: OCCO[SiH]C1CO1 + [H] | 91.9
C-Si: OCCO[SiH2] + [CH]1CO1 | 93.0
C-H: O[CH]CO[SiH2]C1CO1 + [H] | 93.3
C-H: OCCO[SiH2][C]1CO1 + [H] | 95.9
C-H: OC[CH]O[SiH2]C1CO1 + [H] | 96.0
C-O: [OH] + [CH2]CO[SiH2]C1CO1 | 97.4
C-O: [CH2]CO + [O][SiH2]C1CO1 | 99.8
C-H: OCCO[SiH2]C1[CH]O1 + [H] | 104.5
O-H: [O]CCO[SiH2]C1CO1 + [H] | 107.7
O-Si: [O]CCO + [SiH2]C1CO1 | 117.3

OCO[SiH2]Oc1ccccc1

Si-H: OCO[SiH]Oc1ccccc1 + [H] | 95.2
C-H: O[CH]O[SiH2]Oc1ccccc1 + [H] | 95.3
C-O: [OH] + [CH2]O[SiH2]Oc1ccccc1 | 98.4
C-O: [CH2]O + [O][SiH2]Oc1ccccc1 | 99.9
O-Si: OCO[SiH2] + [O]c1ccccc1 | 101.9
O-H: [O]CO[SiH2]Oc1ccccc1 + [H] | 104.5
C-H: OCO[SiH2]Oc1c[c]ccc1 + [H] | 112.6
C-O: [O][SiH2]OCO + [c]1ccccc1 | 113.0
C-H: OCO[SiH2]Oc1cc[c]cc1 + [H] | 113.5
C-H: OCO[SiH2]Oc1[c]cccc1 + [H] | 113.6
O-Si: [O]CO + [SiH2]Oc1ccccc1 | 119.2